**Calculated enthalpies of homolysis (gas phase, 298.15 K, some bonds left out, ±0.02 eV)**

Cc1cc(C2CO2)[nH]n1

bond: radicals formed | enthalpy of homolysis (eV)
C-H: Cc1[c]c(C2CO2)[nH]n1 + hydrogen atom, [H] | 5.218
C-C: Cc1c[c][nH]n1 + [CH]1CO1 | 5.050
C-C: methyl radical, [CH3] + [c]1cc(C2CO2)[nH]n1 | 4.745
C-H: Cc1cc(C2[CH]O2)[nH]n1 + hydrogen atom, [H] | 4.516
N-H: CC1=N[N]C(C2CO2)=C1 + hydrogen atom, [H] | 4.486
C-H: Cc1cc([C]2CO2)[nH]n1 + hydrogen atom, [H] | 4.283
C-H: [CH2]c1cc(C2CO2)[nH]n1 + hydrogen atom, [H] | 3.990

NC([SiH3])C(=O)O

C-O: NC([SiH3])[C]=O + hydroxyl radical, [OH] | 4.700
N-H: [NH]C([SiH3])C(=O)O + hydrogen atom, [H] | 4.199
Si-H: NC([SiH2])C(=O)O + hydrogen atom, [H] | 4.020
C-C: N[CH][SiH3] + O=[C]O | 3.491
C-N: amino radical, [NH2] + O=C(O)[CH][SiH3] | 3.424
C-H: N[C]([SiH3])C(=O)O + hydrogen atom, [H] | 3.293
C-Si: N[CH]C(=O)O + [SiH3] | 2.784

CN=C(CO)C(F)(F)F

C-F: CN=C(CO)[C](F)F + fluorine atom, [F] | 5.095
O-H: CN=C(C[O])C(F)(F)F + hydrogen atom, [H] | 4.767
C-C: CN=[C]CO + F[C](F)F | 3.973
C-H: [CH2]N=C(CO)C(F)(F)F + hydrogen atom, [H] | 3.831
C-C: CN=[C]C(F)(F)F + [CH2]O | 3.785
C-O: [CH2]C(=NC)C(F)(F)F + hydroxyl radical, [OH] | 3.669
C-N: methyl radical, [CH3] + [N]=C(CO)C(F)(F)F | 3.413
C-H: CN=C([CH]O)C(F)(F)F + hydrogen atom, [H] | 3.364